## Computed bonds broken and formed (gas phase, 298.15 K, bond dissociation enthalpies in kcal/mol, machine-learned potential, ±0.5 kcal/mol)

C#Cc1cnc(C#C)nc1 + hydrogen bromide, Br -> C#Cc1ncc(Br)cn1 + acetylene, C#C
Broken: C-C in C#Cc1cnc(C#C)nc1 141.0, Br-H in hydrogen bromide, Br 87.2
Formed: C-Br in C#Cc1ncc(Br)cn1 82.3, C-H in acetylene, C#C 133.2
ΔH = 228.2 - 215.5 = 12.7 kcal/mol